Reaction enthalpies from bond strengths (calculated, gas phase, 298.15 K, bond dissociation enthalpies in kJ/mol, from a machine-learned potential, ±2 kJ/mol)

CCc1coc(C(N)=O)n1 + hydrogen peroxide, OO → NC(=O)c1nc(CO)co1 + methanol, CO: ΔH -187.0 kJ/mol
  broken: C-C in CCc1coc(C(N)=O)n1 333.1, O-O in hydrogen peroxide, OO 209.5
  formed: C-O in NC(=O)c1nc(CO)co1 345.5, C-O in methanol, CO 384.1